**Addition of hydrogen cyanide to the carbonyl group with C#N by substituent (computed, isolated molecules, 298.15 K, ±3 kJ/mol)**

substituent: molecule, product, reaction enthalpy (kJ/mol)
- cyano: N#CCC(C=O)Oc1ccccc1, N#CCC(Oc1ccccc1)C(O)C#N, -66.1
- H: CC(C=O)Oc1ccccc1, CC(Oc1ccccc1)C(O)C#N, -63.1
- methyl: CCC(C=O)Oc1ccccc1, CCC(Oc1ccccc1)C(O)C#N, -61.1
- tert-butyl: CC(C)(C)CC(C=O)Oc1ccccc1, CC(C)(C)CC(Oc1ccccc1)C(O)C#N, -60.6
- isopropyl: CC(C)CC(C=O)Oc1ccccc1, CC(C)CC(Oc1ccccc1)C(O)C#N, -58.7